Computed conformers (gas phase, atoms numbered as in the SMILES, hydrogens last, machine-learned potential, ±0.1 kcal/mol)

CC(=O)OCC(=O)C#N

{"conformer": "1", "shape": "C1-C2-O4-C5 177°; C2-O4-C5-C6 -74°; O4-C5-C6-O7 -2°", "energy_above_the_lowest_kcal_per_mol": 0.00}
{"conformer": "2", "shape": "C1-C2-O4-C5 179°; C2-O4-C5-C6 -66°; O4-C5-C6-O7 165°", "energy_above_the_lowest_kcal_per_mol": 0.03}
{"conformer": "3", "shape": "C1-C2-O4-C5 178°; C2-O4-C5-C6 -67°; O4-C5-C6-O7 167°", "energy_above_the_lowest_kcal_per_mol": 0.04}
{"conformer": "4", "shape": "C1-C2-O4-C5 -180°; C2-O4-C5-C6 179°; O4-C5-C6-O7 1°", "energy_above_the_lowest_kcal_per_mol": 2.13}

14
CC(=O)OCC(=O)C#N conformer 1, 0.00 kcal/mol
C 0.0057 0.3521 -2.5504
C 0.3847 -0.0754 -1.1702
O 0.9036 -1.1105 -0.8549
O 0.0697 0.8886 -0.2612
C 0.3287 0.5217 1.0724
C -0.6899 -0.4782 1.5722
O -1.6223 -0.8880 0.9388
C -0.4533 -0.9117 2.9650
N -0.2309 -1.2083 4.0611
H -1.0662 0.5329 -2.5877
H 0.5101 1.2836 -2.7974
H 0.2808 -0.4240 -3.2543
H 1.3237 0.0910 1.1920
H 0.2557 1.4262 1.6746

14
CC(=O)OCC(=O)C#N conformer 2, 0.03 kcal/mol
C 1.5663 -0.3472 1.6249
C 0.7640 -0.5337 0.3803
O 1.1851 -0.7469 -0.7254
O -0.5669 -0.4044 0.6252
C -1.3717 -0.5607 -0.5318
C -1.1576 0.5351 -1.5569
O -1.5389 0.4504 -2.6918
C -0.5130 1.7695 -1.0591
N -0.0278 2.7329 -0.6407
H 1.4269 0.6721 1.9807
H 1.2159 -1.0239 2.4004
H 2.6128 -0.5241 1.4069
H -2.4020 -0.5062 -0.1867
H -1.1930 -1.5128 -1.0259

14
CC(=O)OCC(=O)C#N conformer 3, 0.04 kcal/mol
C 0.9884 1.1782 1.6764
C 0.0645 0.8478 0.5518
O -1.1312 0.9710 0.5449
O 0.7349 0.3194 -0.5063
C -0.1109 -0.0606 -1.5788
C -1.0220 -1.2216 -1.2333
O -1.9536 -1.5451 -1.9179
C -0.6585 -1.9941 -0.0254
N -0.3483 -2.5906 0.9163
H 1.9403 1.5433 1.3037
H 0.5162 1.9053 2.3271
H 1.1686 0.2613 2.2368
H -0.7387 0.7621 -1.9123
H 0.5502 -0.3763 -2.3829

14
CC(=O)OCC(=O)C#N conformer 4, 2.13 kcal/mol
C -2.3842 1.0591 0.6540
C -1.0377 1.0571 0.0040
O -0.5504 1.9448 -0.6415
O -0.3946 -0.1157 0.2351
C 0.8863 -0.1900 -0.3471
C 1.4898 -1.5249 -0.0039
O 0.9734 -2.3910 0.6451
C 2.8499 -1.6982 -0.5624
N 3.9099 -1.8018 -1.0146
H -2.9813 0.2410 0.2570
H -2.2721 0.8956 1.7235
H -2.8728 2.0076 0.4667
H 0.8417 -0.0877 -1.4342
H 1.5421 0.6040 0.0183

CC(=O)OCC(=O)C(C)=O

{"conformer": "1", "shape": "C1-C2-O4-C5 175°; C2-O4-C5-C6 -72°; O4-C5-C6-O7 -4°; C5-C6-C8-C9 -171°", "energy_above_the_lowest_kcal_per_mol": 0.00}
{"conformer": "2", "shape": "C1-C2-O4-C5 175°; C2-O4-C5-C6 -73°; O4-C5-C6-O7 -2°; C5-C6-C8-C9 -176°", "energy_above_the_lowest_kcal_per_mol": 0.00}
{"conformer": "3", "shape": "C1-C2-O4-C5 -179°; C2-O4-C5-C6 -48°; O4-C5-C6-O7 158°; C5-C6-C8-C9 151°", "energy_above_the_lowest_kcal_per_mol": 0.95}

18
CC(=O)OCC(=O)C(C)=O conformer 1, 0.00 kcal/mol
C 1.3074 1.3575 -2.8510
C 0.3038 1.0066 -1.7992
O -0.2921 1.7798 -1.0976
O 0.1384 -0.3351 -1.7195
C -0.7163 -0.7514 -0.6719
C -0.0454 -0.5767 0.6739
O 1.0924 -0.2027 0.8109
C -0.9084 -0.9446 1.8847
C -0.3598 -0.6041 3.2333
O -1.9709 -1.4919 1.6882
H 1.0794 0.8357 -3.7770
H 1.3104 2.4300 -3.0058
H 2.2897 1.0295 -2.5158
H -1.6563 -0.2021 -0.6775
H -0.9290 -1.8049 -0.8372
H 0.6341 -1.0327 3.3485
H -1.0328 -0.9698 4.0013
H -0.2445 0.4770 3.3118

18
CC(=O)OCC(=O)C(C)=O conformer 2, 0.00 kcal/mol
C -1.7920 -2.9099 -0.2493
C -1.5003 -1.4791 0.0738
O -2.0693 -0.5197 -0.3741
O -0.4775 -1.3818 0.9561
C -0.0627 -0.0553 1.2196
C 0.7009 0.5135 0.0432
O 0.9422 -0.1076 -0.9614
C 1.1886 1.9553 0.2166
C 1.8573 2.5863 -0.9627
O 1.0202 2.4957 1.2872
H -1.0047 -3.2805 -0.9038
H -2.7477 -2.9784 -0.7557
H -1.7885 -3.5126 0.6547
H 0.5873 -0.0935 2.0905
H -0.9075 0.5933 1.4448
H 2.1515 3.6000 -0.7129
H 2.7239 1.9934 -1.2520
H 1.1783 2.5809 -1.8145

18
CC(=O)OCC(=O)C(C)=O conformer 3, 0.95 kcal/mol
C -2.5026 0.0694 -1.2332
C -1.4629 -0.2547 -0.2099
O -1.1959 0.4091 0.7641
O -0.8058 -1.3831 -0.5156
C 0.1935 -1.7713 0.4252
C 1.1566 -0.6813 0.8615
O 1.7493 -0.7812 1.9091
C 1.4861 0.4588 -0.1014
C 1.8507 1.7653 0.5255
O 1.4813 0.2324 -1.2911
H -3.1291 -0.7987 -1.4198
H -3.0985 0.9074 -0.8916
H -2.0007 0.3257 -2.1650
H -0.2690 -2.1616 1.3299
H 0.7579 -2.5593 -0.0673
H 2.1469 2.4719 -0.2429
H 0.9889 2.1398 1.0781
H 2.6535 1.6114 1.2445

CC(=O)OCC(=O)CC#N

{"conformer": "1", "shape": "C1-C2-O4-C5 176°; C2-O4-C5-C6 -67°; O4-C5-C6-O7 -18°; C5-C6-C8-C9 36°", "energy_above_the_lowest_kcal_per_mol": 0.00}
{"conformer": "2", "shape": "C1-C2-O4-C5 -178°; C2-O4-C5-C6 -85°; O4-C5-C6-O7 -154°; C5-C6-C8-C9 -60°", "energy_above_the_lowest_kcal_per_mol": 0.75}
{"conformer": "3", "shape": "C1-C2-O4-C5 -177°; C2-O4-C5-C6 -68°; O4-C5-C6-O7 164°; C5-C6-C8-C9 -47°", "energy_above_the_lowest_kcal_per_mol": 0.81}
{"conformer": "4", "shape": "C1-C2-O4-C5 177°; C2-O4-C5-C6 -67°; O4-C5-C6-O7 -22°; C5-C6-C8-C9 166°", "energy_above_the_lowest_kcal_per_mol": 1.47}

17
CC(=O)OCC(=O)CC#N conformer 1, 0.00 kcal/mol
C 0.8505 0.9419 2.8949
C 0.1767 0.7394 1.5768
O -1.0070 0.6268 1.3908
O 1.0783 0.6799 0.5685
C 0.4927 0.4047 -0.6881
C -0.0832 -0.9992 -0.7331
O 0.2277 -1.8581 0.0470
C -1.1210 -1.2678 -1.8193
C -0.8399 -0.5620 -3.0664
N -0.5795 0.0150 -4.0336
H 0.1111 1.2093 3.6408
H 1.6161 1.7087 2.8158
H 1.3363 0.0098 3.1789
H 1.2879 0.4872 -1.4272
H -0.2855 1.1296 -0.9270
H -2.0819 -0.9259 -1.4287
H -1.1792 -2.3394 -1.9901

17
CC(=O)OCC(=O)CC#N conformer 2, 0.75 kcal/mol
C 0.7965 1.7709 -1.6478
C -0.0960 0.6680 -1.1822
O -1.2918 0.7217 -1.0472
O 0.6222 -0.4406 -0.8857
C -0.1203 -1.5770 -0.4644
C -0.4551 -1.6196 1.0173
O -0.6397 -2.6872 1.5448
C -0.6778 -0.3285 1.8021
C 0.4645 0.5807 1.8118
N 1.3586 1.3130 1.8214
H 0.1930 2.6065 -1.9822
H 1.4413 1.4164 -2.4479
H 1.4290 2.0746 -0.8145
H -1.0638 -1.6359 -1.0088
H 0.4891 -2.4460 -0.6895
H -1.5232 0.1949 1.3510
H -0.9266 -0.6118 2.8217

17
CC(=O)OCC(=O)CC#N conformer 3, 0.81 kcal/mol
C 0.3894 -0.8590 2.4177
C -0.3661 -0.7611 1.1313
O -0.7428 -1.6796 0.4492
O -0.5649 0.5285 0.7825
C -1.3451 0.7165 -0.3935
C -0.6828 0.2632 -1.6822
O -1.3484 0.1038 -2.6716
C 0.8292 0.0517 -1.7189
C 1.5787 1.1534 -1.1213
N 2.1604 2.0378 -0.6572
H -0.1529 -0.3371 3.2028
H 0.5256 -1.9013 2.6800
H 1.3542 -0.3675 2.3038
H -1.5092 1.7903 -0.4583
H -2.2999 0.2021 -0.3177
H 1.0598 -0.8717 -1.1862
H 1.1147 -0.0698 -2.7606

17
CC(=O)OCC(=O)CC#N conformer 4, 1.47 kcal/mol
C 0.4142 -3.0626 0.6216
C 0.3578 -1.5724 0.7046
O -0.2939 -0.9228 1.4802
O 1.1512 -0.9972 -0.2305
C 1.0707 0.4134 -0.2305
C -0.3028 0.8955 -0.6681
O -1.0473 0.2225 -1.3251
C -0.6402 2.3012 -0.1931
C -1.7940 2.8721 -0.8752
N -2.6987 3.3467 -1.4135
H -0.1439 -3.4894 1.4465
H -0.0197 -3.3785 -0.3249
H 1.4479 -3.3986 0.6438
H 1.8089 0.7618 -0.9518
H 1.3094 0.8165 0.7536
H -0.8418 2.2339 0.8782
H 0.2224 2.9578 -0.3157

CC(=O)OCC(=O)S(C)(=O)=O

{"conformer": "1", "shape": "C1-C2-O4-C5 -177°; C2-O4-C5-C6 75°; O4-C5-C6-O7 -2°; C5-C6-S8-C9 173°", "energy_above_the_lowest_kcal_per_mol": 0.00}
{"conformer": "2", "shape": "C1-C2-O4-C5 -177°; C2-O4-C5-C6 66°; O4-C5-C6-O7 -152°; C5-C6-S8-C9 173°", "energy_above_the_lowest_kcal_per_mol": 0.13}

19
CC(=O)OCC(=O)S(C)(=O)=O conformer 1, 0.00 kcal/mol
C 1.7005 2.7460 1.6909
C 0.6343 1.7436 1.3864
O -0.5118 1.9766 1.1173
O 1.1305 0.4790 1.4494
C 0.2042 -0.5255 1.0987
C -0.0101 -0.5657 -0.3964
O 0.4809 0.1643 -1.2068
S -1.1164 -1.9302 -0.9192
C -1.3475 -1.6041 -2.6324
O -2.3590 -1.7623 -0.2262
O -0.3556 -3.1358 -0.7597
H 2.2169 2.4748 2.6083
H 2.4296 2.7401 0.8828
H 1.2548 3.7299 1.7785
H -0.7644 -0.3758 1.5758
H 0.6221 -1.4782 1.4186
H -0.3841 -1.6140 -3.1315
H -1.8465 -0.6469 -2.7467
H -1.9783 -2.4159 -2.9879

19
CC(=O)OCC(=O)S(C)(=O)=O conformer 2, 0.13 kcal/mol
C 2.0619 -2.1833 0.1857
C 1.4661 -0.9670 0.8088
O 1.9827 0.1118 0.9251
O 0.1896 -1.1962 1.2222
C -0.4423 -0.0432 1.7516
C -0.6528 1.0319 0.7065
O -0.7123 2.2052 0.9317
S -1.0608 0.4211 -0.9892
C -1.4304 1.9261 -1.8268
O -2.2671 -0.3362 -0.8139
O 0.0869 -0.1761 -1.6067
H 1.7732 -3.0783 0.7290
H 3.1403 -2.0786 0.1482
H 1.6673 -2.2519 -0.8273
H -1.4206 -0.3724 2.0956
H 0.1267 0.3982 2.5666
H -1.7041 1.6162 -2.8332
H -0.5444 2.5527 -1.8416
H -2.2598 2.4200 -1.3321